**Computed conformers (isolated molecules, atoms numbered as in the SMILES, hydrogens last, machine-learned potential, ±0.4 kJ/mol)**

**N/C=C/C=N/[N+](=O)[O-]**

conformer: shape | ΔE (kJ/mol)
1: H9-N1-C2-C3 7°; C2-C3-C4-N5 180°; C4-N5-N6-O7 -5° | 0.00
2: H9-N1-C2-C3 -1°; C2-C3-C4-N5 0°; C4-N5-N6-O7 -174° | 7.77

**N/C=C/C=N\[N+](=O)[O-]**

1: H9-N1-C2-C3 -167°; C2-C3-C4-N5 -180°; C4-N5-N6-O7 -95° | 0.00
2: H9-N1-C2-C3 -180°; C2-C3-C4-N5 -3°; C4-N5-N6-O7 92° | 14.91

**N/C=C\C=N\[N+](=O)[O-]**

1: H9-N1-C2-C3 180°; C2-C3-C4-N5 0°; C4-N5-N6-O7 179°; hydrogen bond N1-H···N5 1.95 Å | 0.00
2: H9-N1-C2-C3 -169°; C2-C3-C4-N5 -180°; C4-N5-N6-O7 -176° | 29.29

**N#Cc1ccc(CSCCCO)cc1**

1: C5-C6-C7-S8 -119°; C6-C7-S8-C9 57°; C7-S8-C9-C10 61°; S8-C9-C10-C11 57°; C9-C10-C11-O12 -78° | 0.00
2: C5-C6-C7-S8 -72°; C6-C7-S8-C9 -65°; C7-S8-C9-C10 -96°; S8-C9-C10-C11 60°; C9-C10-C11-O12 58° | 1.95
3: C5-C6-C7-S8 78°; C6-C7-S8-C9 62°; C7-S8-C9-C10 73°; S8-C9-C10-C11 -172°; C9-C10-C11-O12 67° | 2.60
4: C5-C6-C7-S8 -85°; C6-C7-S8-C9 -176°; C7-S8-C9-C10 62°; S8-C9-C10-C11 55°; C9-C10-C11-O12 -77° | 3.97
5: C5-C6-C7-S8 120°; C6-C7-S8-C9 -60°; C7-S8-C9-C10 -61°; S8-C9-C10-C11 -47°; C9-C10-C11-O12 -52° | 4.40

**N#C[C@H](CC(F)(F)F)C1CCC1**

1: C2-C3-C4-C5 169°; C3-C4-C5-F6 -51°; C2-C3-C9-C10 -48° | 0.00
2: C2-C3-C4-C5 72°; C3-C4-C5-F6 177°; C2-C3-C9-C10 -168° | 1.73
3: C2-C3-C4-C5 -71°; C3-C4-C5-F6 171°; C2-C3-C9-C10 -66° | 6.54
4: C2-C3-C4-C5 72°; C3-C4-C5-F6 -62°; C2-C3-C9-C10 -50° | 6.93
5: C2-C3-C4-C5 77°; C3-C4-C5-F6 178°; C2-C3-C9-C10 74° | 8.53

**CS[C@H]1CCCC[C@H]1C1CC1**

1: C1-S2-C3-C4 140°; C7-C8-C9-C10 -155°; S2 on C3 axial; C9 on C8 equatorial | 0.00
2: C1-S2-C3-C4 76°; C7-C8-C9-C10 -157°; S2 on C3 axial; C9 on C8 equatorial | 0.89
3: C1-S2-C3-C4 168°; C7-C8-C9-C10 -142°; S2 on C3 equatorial; C9 on C8 axial | 6.02
4: C1-S2-C3-C4 -44°; C7-C8-C9-C10 -144°; S2 on C3 equatorial; C9 on C8 axial | 7.77
5: C1-S2-C3-C4 63°; C7-C8-C9-C10 -47°; S2 on C3 axial; C9 on C8 equatorial | 9.00